**Electron affinities of radicals, computed (gas phase, 298.15 K, ±2 kJ/mol)**

radical: anion, electron affinity (kJ/mol)
- [O]C(O)(CCO)Cc1ccc(Cl)cc1: [O-]C(O)(CCO)Cc1ccc(Cl)cc1, 307
- [O]C(O)(CCCO)c1ccncc1: [O-]C(O)(CCCO)c1ccncc1, 342